Computed heats of reaction (isolated molecules, 298.15 K, ±0.02 to 0.04 eV)

reaction: type, ΔH (eV)
CS(=O)(=O)C1CCC(C(N)=O)C1 + O -> CS(=O)(=O)C1CCC(C(=O)O)C1 + N: hydrolysis of the C(=O)-N bond, 0.071
CS(=O)(=O)C1CCC(C(N)=O)C1 + ClCl -> CS(=O)(=O)C1(Cl)CCC(C(N)=O)C1 + Cl: chlorination of a saturated carbon, -1.194
CS(=O)(=O)C1CCC(C(N)=O)C1 + ClCl -> CS(=O)(=O)C1CCC(C(N)=O)C1Cl + Cl: chlorination of a saturated carbon, -1.241
CS(=O)(=O)C1CCC(C(N)=O)C1 + C -> CC1CCC(S(C)(=O)=O)C1 + NC=O: exchange of groups with methane, 0.406
CS(=O)(=O)C1CCC(Cc2ccccc2)C1 + ClCl -> CS(=O)(=O)C1(Cl)CCC(Cc2ccccc2)C1 + Cl: chlorination of a saturated carbon, -1.205
CS(=O)(=O)C1CCC(Cc2ccccc2)C1 + O[N+](=O)[O-] -> CS(=O)(=O)C1CCC(Cc2ccccc2[N+](=O)[O-])C1 + O: nitration of the aromatic ring with nitric acid, -1.235
CS(=O)(=O)C1CCC(Cc2ccccc2)C1 + O[N+](=O)[O-] -> CS(=O)(=O)C1CCC(Cc2cccc([N+](=O)[O-])c2)C1 + O: nitration of the aromatic ring with nitric acid, -1.332
CS(=O)(=O)C1CCC(Cc2ccccc2)C1 + ClCl -> CS(=O)(=O)C1CCC(Cc2ccccc2Cl)C1 + Cl: chlorination of the aromatic ring, -1.303
CS(=O)(=O)C1CCC(Cc2ccccc2)C1 + ClCl -> CS(=O)(=O)C1CCC(Cc2cccc(Cl)c2)C1 + Cl: chlorination of the aromatic ring, -1.310
CS(=O)(=O)C1CCC(Cc2ccccc2)C1 + ClCl -> CS(=O)(=O)C1CCC(Cl)(Cc2ccccc2)C1 + Cl: chlorination of a saturated carbon, -1.437
CS(=O)(=O)C1CCC(Cc2ccccc2)C1 + C -> CC1CCC(S(C)(=O)=O)C1 + Cc1ccccc1: exchange of groups with methane, 0.155
CS(=O)(=O)C1CCC(S(C)(=O)=O)C1 + ClCl -> CS(=O)(=O)C1CCC(S(C)(=O)=O)C1Cl + Cl: chlorination of a saturated carbon, -1.173
CS(=O)(=O)C1CCC(S(C)(=O)=O)C1 + ClCl -> CS(=O)(=O)C1CC(Cl)C(S(C)(=O)=O)C1 + Cl: chlorination of a saturated carbon, -1.192
CSC1CCC(C(F)(F)F)C1 + ClCl -> CSC1(Cl)CCC(C(F)(F)F)C1 + Cl: chlorination of a saturated carbon, -1.363
CSC1CCC(C(F)(F)F)C1 + C -> CSC1CCC(C)C1 + FC(F)F: exchange of groups with methane, 0.461
CSC1CCC(C(F)(F)F)C1 + ClCl -> FC(F)(F)C1CCC(SCCl)C1 + Cl: chlorination of a saturated carbon, -1.187
CSC1CCC(C(F)(F)F)C1 + OO -> CS(=O)C1CCC(C(F)(F)F)C1 + O: oxidation of the sulfur atom with hydrogen peroxide, -2.303
CSC1CCC(C(N)=O)C1 + ClCl -> CSC1CC(C(N)=O)CC1Cl + Cl: chlorination of a saturated carbon, -1.341
CSC1CCC(C(N)=O)C1 + ClCl -> CSC1(Cl)CCC(C(N)=O)C1 + Cl: chlorination of a saturated carbon, -1.356
CSC1CCC(C(N)=O)C1 + OO -> CS(=O)C1CCC(C(N)=O)C1 + O: oxidation of the sulfur atom with hydrogen peroxide, -2.425
CSC1CCC(C(N)=O)C1 + C -> CSC1CCC(C)C1 + NC=O: exchange of groups with methane, 0.415
CSC1CCC(C(N)=O)C1 + O -> CSC1CCC(C(=O)O)C1 + N: hydrolysis of the C(=O)-N bond, 0.049
CSC1CCC(C=O)C1 + CN -> CN=CC1CCC(SC)C1 + O: imine formation with methylamine, -0.122
CSC1CCC(C=O)C1 + CO -> COC(O)C1CCC(SC)C1: addition of methanol to the carbonyl group, -0.445
CSC1CCC(C=O)C1 + O -> CSC1CCC(C(O)O)C1: hydration of the carbonyl group, -0.235
CSC1CCC(C=O)C1 + OO -> CSC1CCC(C(=O)O)C1 + O: oxidation of the C(=O)-H group with hydrogen peroxide, -3.788
CSC1CCC(C=O)C1 + C -> C=O + CSC1CCC(C)C1: exchange of groups with methane, 0.540
CSC1CCC(C=O)C1 + NO -> CSC1CCC(C=NO)C1 + O: oxime formation, -0.471
CSC1CCC(C=O)C1 + ClCl -> CSC1CC(C=O)CC1Cl + Cl: chlorination of a saturated carbon, -1.283
CSC1CCC(C=O)C1 + OO -> CS(=O)C1CCC(C=O)C1 + O: oxidation of the sulfur atom with hydrogen peroxide, -2.293
CSC1CCC(CO)C1 + ClCl -> CSC1(Cl)CCC(CO)C1 + Cl: chlorination of a saturated carbon, -1.412
CSC1CCC(CO)C1 + OO -> CS(=O)C1CCC(CO)C1 + O: oxidation of the sulfur atom with hydrogen peroxide, -2.447
CSC1CCC(CO)C1 -> CSC1CCC(C=O)C1 + [H][H]: loss of hydrogen from the alcohol, 0.649
CSC1CCC(CO)C1 -> C=C1CCC(SC)C1 + O: loss of water, 0.282
CSC1CCC(CO)C1 + C -> CO + CSC1CCC(C)C1: exchange of groups with methane, 0.250
CSC1CCC(CO)C1 + ClCl -> CSC1CC(Cl)C(CO)C1 + Cl: chlorination of a saturated carbon, -1.377
CSC1CCC(Cc2ccccc2)C1 + OO -> CS(=O)C1CCC(Cc2ccccc2)C1 + O: oxidation of the sulfur atom with hydrogen peroxide, -2.352
CSC1CCC(Cc2ccccc2)C1 + ClCl -> CSC1CC(Cc2ccccc2)CC1Cl + Cl: chlorination of a saturated carbon, -1.379
CSC1CCC(Cc2ccccc2)C1 + O[N+](=O)[O-] -> CSC1CCC(Cc2cccc([N+](=O)[O-])c2)C1 + O: nitration of the aromatic ring with nitric acid, -1.331
CSC1CCC(Cc2ccccc2)C1 + ClCl -> CSC1CCC(Cc2ccc(Cl)cc2)C1 + Cl: chlorination of the aromatic ring, -1.277
CSC1CCC(Cc2ccccc2)C1 + O[N+](=O)[O-] -> CSC1CCC(Cc2ccc([N+](=O)[O-])cc2)C1 + O: nitration of the aromatic ring with nitric acid, -1.350
CSC1CCC(Cc2ccccc2)C1 + ClCl -> CSC1CC(Cl)C(Cc2ccccc2)C1 + Cl: chlorination of a saturated carbon, -1.382
CSC1CCC(Cc2ccccc2)C1 + C -> CSC1CCC(C)C1 + Cc1ccccc1: exchange of groups with methane, 0.161
CSC1CCC(Cc2ccccc2)C1 + ClCl -> CSC1CCC(Cc2cccc(Cl)c2)C1 + Cl: chlorination of the aromatic ring, -1.279
CSC1CCC(Cl)C1 -> CSC1C=CCC1 + Cl: loss of hydrogen chloride, 0.599
CSC1CCC(Cl)C1 + OO -> CS(=O)C1CCC(Cl)C1 + O: oxidation of the sulfur atom with hydrogen peroxide, -2.354
CSC1CCC(Cl)C1 + O -> CSC1CCC(O)C1 + Cl: exchange of chlorine for hydroxyl, 0.240
CSC1CCC(Cl)C1 -> CSC1CC=CC1 + Cl: loss of hydrogen chloride, 0.649
CSC1CCC(Cl)C1 + ClCl -> CSC1CC(Cl)C(Cl)C1 + Cl: chlorination of a saturated carbon, -1.300
CSC1CCC(Cl)C1 + ClCl -> CSC1CC(Cl)CC1Cl + Cl: chlorination of a saturated carbon, -1.309
CSC1CCC(F)C1 + OO -> CS(=O)C1CCC(F)C1 + O: oxidation of the sulfur atom with hydrogen peroxide, -2.375
CSC1CCC(F)C1 + ClCl -> CSC1CCC(F)C1Cl + Cl: chlorination of a saturated carbon, -1.269
CSC1CCC(F)C1 + ClCl -> FC1CCC(SCCl)C1 + Cl: chlorination of a saturated carbon, -1.193
ClC1CCC(Br)C1 + N -> NC1CCC(Cl)C1 + Br: exchange of bromine for amino, 0.184
ClC1CCC(Br)C1 + ClCl -> ClC1(Cl)CCC(Br)C1 + Cl: chlorination of a saturated carbon, -1.206
ClC1CCC(Br)C1 -> BrC1CC=CC1 + Cl: loss of hydrogen chloride, 0.609
ClC1CCC(Br)C1 -> ClC1C=CCC1 + Br: loss of hydrogen bromide, 0.659
ClC1CCC(Br)C1 + O -> OC1CCC(Br)C1 + Cl: exchange of chlorine for hydroxyl, 0.186
ClC1CCC(Br)C1 -> ClC1CC=CC1 + Br: loss of hydrogen bromide, 0.687
ClC1CCC(Br)C1 + ClCl -> ClC1CC(Cl)C(Br)C1 + Cl: chlorination of a saturated carbon, -1.282
ClC1CCC(Br)C1 -> BrC1C=CCC1 + Cl: loss of hydrogen chloride, 0.550
ClC1CCC(Cl)C1 + O -> OC1CCC(Cl)C1 + Cl: exchange of chlorine for hydroxyl, 0.183
ClC1CCC(Cl)C1 + ClCl -> ClC1CC(Cl)C(Cl)C1 + Cl: chlorination of a saturated carbon, -1.279
ClC1CCC(Cl)C1 -> ClC1CC=CC1 + Cl: loss of hydrogen chloride, 0.604
ClC1CCC(Cl)C1 -> ClC1C=CCC1 + Cl: loss of hydrogen chloride, 0.576
ClC1CCC(Cl)C1 + ClCl -> ClC1CCC(Cl)(Cl)C1 + Cl: chlorination of a saturated carbon, -1.210